# Conformers of CS(=O)(=O)N1C[C@@H](Br)CC1=O, calculated (gas phase, atoms numbered as in the SMILES, hydrogens last, ±0.004 eV)

{"conformer": "1", "shape": "C1-S2-N5-C6 -129°", "relative_energy_ev": 0.000}
{"conformer": "2", "shape": "C1-S2-N5-C6 139°", "relative_energy_ev": 0.036}
{"conformer": "3", "shape": "C1-S2-N5-C6 -120°", "relative_energy_ev": 0.045}